**Computed isomers (isolated molecules, 298.15 K)**

C10H10ClN5O3S (±4 kJ/mol)

isomer	ΔH relative to the lowest isomer listed (kJ/mol)
Cc1c(COc2cc(Cl)cnn2)cnnc1S(N)(=O)=O	136.1
NS(=O)(=O)Cc1cccc(Cl)c1CC(=O)c1nnn[nH]1	0.0

C8H13NO2S (±0.9 kJ/mol)

isomer	ΔH relative to the lowest isomer listed (kJ/mol)
O/N=C\[C@H]1CCO[C@H]2SCC[C@H]12	14.6
O/N=C/[C@H]1CCO[C@H]2SCC[C@H]12	13.2
O/N=C/[C@H]1CCO[C@H]2SCC[C@@H]12	2.9
O/N=C/[C@H]1CCO[C@@H]2SCC[C@H]12	0.0

C10H14O2 (±0.9 kJ/mol)

isomer	ΔH relative to the lowest isomer listed (kJ/mol)
C#C[C@H]1CCCC[C@H]1C(=O)OC	1.1
C#C[C@H]1CCCC[C@@H]1C(=O)OC	0.0

C17H22BrF2NO3 (±1.4 kJ/mol)

isomer	ΔH relative to the lowest isomer listed (kJ/mol)
CC(C)(C)[C@]1(C(F)F)c2c(cccc2[N+](=O)[O-])C[C@H](CCO)[C@H]1Br	26.0
CC(C)(C)[C@]1(C(F)F)c2c(cccc2[N+](=O)[O-])C[C@@H](CCO)[C@@H]1Br	23.4
CC(C)(C)[C@]1(C(F)F)c2c(cccc2[N+](=O)[O-])C[C@H](CCO)[C@@H]1Br	6.4
CC(C)(C)[C@]1(C(F)F)c2c(cccc2[N+](=O)[O-])C[C@@H](CCO)[C@H]1Br	0.0

C16H23N5O2S (±1.4 kJ/mol)

isomer	ΔH relative to the lowest isomer listed (kJ/mol)
CCO[C@H]1C[C@@H](Oc2cnccn2)[C@](NC)(N(C)c2nccs2)C1	13.0
CCO[C@H]1C[C@H](Oc2cnccn2)[C@@](NC)(N(C)c2nccs2)C1	4.1
CCO[C@H]1C[C@H](Oc2cnccn2)[C@](NC)(N(C)c2nccs2)C1	1.3
CCO[C@H]1C[C@@H](Oc2cnccn2)[C@@](NC)(N(C)c2nccs2)C1	0.0

C10H16N2O (±2 kJ/mol)

isomer	ΔH relative to the lowest isomer listed (kJ/mol)
CCC(C)(C)c1ccc(NO)cn1	135.6
Cc1nnccc1OCC(C)(C)C	91.6
CNCC(C)(C)c1ncccc1O	5.2
CC(C)(C)[C@H](O)Cc1cnccn1	3.1
Nc1ccc([C@H](N)CCCO)cc1	0.0